Calculated bond strengths of C=Cc1cccc(C=CCBr)c1 (isolated molecules, 298.15 K, machine-learned potential, ±2 kJ/mol):

bond: radicals formed, bond dissociation enthalpy (kJ/mol)
- C-C: C=Cc1c[c]ccc1 + [CH]=CCBr, 491
- C-C: [CH]=C + BrCC=Cc1c[c]ccc1, 485
- C-H: C=Cc1c[c]cc(C=CCBr)c1 + [H], 472
- C-H: C=Cc1cc[c]c(C=CCBr)c1 + [H], 471
- C-H: C=Cc1[c]ccc(C=CCBr)c1 + [H], 471
- C-H: C=Cc1[c]c(C=CCBr)ccc1 + [H], 470
- C-H: [CH]=Cc1cccc(C=CCBr)c1 + [H], 469
- C-H: C=Cc1cccc(C=[C]CBr)c1 + [H], 448
- C-H: C=Cc1cccc([C]=CCBr)c1 + [H], 437
- C-H: C=[C]c1cccc(C=CCBr)c1 + [H], 432
- C-C: [CH]=Cc1cccc(C=C)c1 + [CH2]Br, 423
- C-H: C=Cc1cccc(C=C[CH]Br)c1 + [H], 344
- C-Br: [CH2]C=Cc1cccc(C=C)c1 + [Br], 217